Distorted molecules, calculated positions (Å), displacements from the relaxed shape (Å), forces (eV/Å, ±0.009) and work on the way back, half of force times distance (eV). Atoms in the order of the SMILES, hydrogens last

**CC(=O)OCNC(=O)CF**

18
positions, displacements, forces, work
C -1.98 2.48 0.42 0.01 0.01 0.02 0.71 -0.94 -2.88 0.03
C -1.65 1.07 -0.09 -0.01 -0.02 -0.02 0.22 -0.58 0.39 0.00
O -2.22 0.04 0.25 -0.02 -0.03 0.01 0.80 1.63 -0.62 0.04
O -0.57 1.09 -0.92 0.00 -0.03 -0.03 -1.01 0.50 0.70 0.02
C -0.17 -0.21 -1.40 0.00 -0.03 -0.03 0.28 1.32 0.79 0.03
N 0.37 -0.97 -0.36 -0.01 0.03 -0.01 0.72 -1.33 0.85 0.03
C 1.71 -1.08 -0.19 -0.01 -0.03 -0.05 0.12 0.67 0.69 0.03
O 2.54 -0.47 -0.85 -0.02 0.02 -0.03 0.09 -0.29 -0.24 0.00
C 2.17 -1.91 1.01 0.00 0.00 -0.01 0.94 0.13 -0.86 0.00
F 1.12 -2.44 1.68 0.03 0.01 -0.02 -0.80 -0.56 0.46 0.02
H -1.24 2.84 1.07 -0.01 0.02 -0.02 1.12 0.31 0.92 0.01
H -2.02 3.17 -0.45 0.00 0.01 -0.01 -0.02 -0.44 0.53 0.00
H -2.90 2.43 0.89 0.05 -0.01 -0.01 -1.88 0.04 1.01 0.05
H -1.02 -0.64 -1.80 0.02 0.02 0.01 -1.40 -1.03 -0.79 0.03
H 0.57 0.02 -2.13 -0.02 0.00 -0.01 0.50 -0.14 -0.37 0.00
H -0.21 -1.45 0.33 0.02 0.00 0.03 -0.02 0.32 -0.56 0.01
H 2.83 -2.72 0.63 0.04 0.00 -0.02 -0.38 0.47 0.34 0.01
H 2.72 -1.27 1.71 -0.02 0.02 0.00 0.00 -0.08 -0.36 0.00

Sum of the work: 0.31 eV. Energy above the relaxed shape: 0.30 eV

**C#C[C@H]1C(=O)OC[C@H]1SC**

18
positions, displacements, forces, work
C 2.37 1.76 0.73 -0.08 0.08 0.06 -6.00 -9.71 -4.40 0.28
C 1.84 0.79 0.24 0.01 0.06 -0.02 -0.79 -1.91 -0.49 0.06
C 1.07 -0.48 -0.32 -0.01 -0.06 -0.08 3.94 1.29 5.35 0.27
C 0.44 -1.44 0.95 0.02 -0.19 0.09 -0.91 3.63 -9.33 0.77
O 0.70 -1.36 2.02 -0.09 0.06 0.03 1.99 -0.73 8.51 -0.02
O -0.68 -1.91 0.37 0.01 -0.08 0.01 0.15 -2.58 3.59 -0.12
C -0.79 -1.50 -0.86 0.11 -0.07 0.15 -5.10 0.49 -8.37 0.93
C -0.05 -0.26 -1.12 0.02 -0.10 0.09 -0.28 3.35 -5.50 0.42
S -0.94 1.37 -0.98 0.05 -0.01 -0.01 0.44 -1.05 -1.26 -0.02
C -1.51 1.25 0.64 0.01 0.03 -0.11 0.20 -2.84 5.27 0.33
H 2.84 2.46 1.04 -0.15 -0.05 0.01 5.55 8.66 3.82 0.61
H 1.71 -1.20 -0.80 -0.07 -0.09 -0.07 0.98 -0.09 -0.42 0.02
H -0.49 -2.16 -1.81 0.07 0.07 -0.15 -0.37 0.16 2.58 0.20
H -1.95 -1.24 -1.13 0.02 0.03 0.02 2.38 -0.89 0.96 -0.02
H 0.40 -0.12 -2.36 0.12 -0.03 -0.12 -1.75 -0.63 3.46 0.30
H -2.12 2.08 0.98 -0.01 -0.04 0.03 0.05 0.19 -0.49 0.01
H -0.58 1.21 1.43 0.08 0.00 0.01 -2.03 0.19 -1.87 0.09
H -2.16 0.24 0.98 -0.02 -0.11 0.08 1.55 2.46 -1.40 0.21

Sum of the work: 4.32 eV. Energy above the relaxed shape: 4.50 eV